Bond strengths (calculated, gas phase, 298.15 K, some bonds left out, ±0.019 eV):

C#CC=CCCl:

bond: radicals formed; bond dissociation enthalpy (eV)
C-Cl: C#CC=C[CH2] + [Cl] (chlorine atom); 2.827
C-H: C#CC=C[CH]Cl + [H] (hydrogen atom); 3.482
C-C: [CH]=CC#C + [CH2]Cl; 4.400
C-H: C#C[C]=CCCl + [H] (hydrogen atom); 4.442
C-H: C#CC=[C]CCl + [H] (hydrogen atom); 4.787
C-H: [C]#CC=CCCl + [H] (hydrogen atom); 5.691
C-C: [C]#C + [CH]=CCCl; 6.019

C#CC=COOC:

O-O: C#CC=C[O] + C[O] (methoxy radical); 0.417
C-O: C#CC=CO[O] + [CH3] (methyl radical); 3.020
C-O: [CH]=CC#C + CO[O]; 3.646
C-H: C#C[C]=COOC + [H] (hydrogen atom); 4.504
C-H: [C]#CC=COOC + [H] (hydrogen atom); 5.473
C-C: [C]#C + [CH]=COOC; 6.108

C#CC=COS(=O)(=O)O:

O-S: C#CC=C[O] + O=[S](=O)O; 2.244
O-S: C#CC=CO[S](=O)=O + [OH] (hydroxyl radical); 4.015
C-O: [CH]=CC#C + [O]S(=O)(=O)O; 4.406
C-H: C#C[C]=COS(=O)(=O)O + [H] (hydrogen atom); 4.520
O-H: C#CC=COS([O])(=O)=O + [H] (hydrogen atom); 4.779
C-H: C#CC=[C]OS(=O)(=O)O + [H] (hydrogen atom); 4.929
C-H: [C]#CC=COS(=O)(=O)O + [H] (hydrogen atom); 5.705
C-C: [C]#C + [CH]=COS(=O)(=O)O; 6.091